Conformers, computed (gas phase, atoms numbered as in the SMILES, hydrogens last, from a machine-learned potential, ±0.1 kcal/mol)

CNc1ccnc(/N=C/c2ocnc2N(O)CO)c1:

| conformer | shape | relative energy (kcal/mol) |
| --- | --- | --- |
| 1 | C1-N2-C3-C4 -170°; N6-C7-N8-C9 1°; N8-C9-C10-O11 -173°; N13-C14-N15-O16 -147°; C14-N15-O16-H28 -63°; hydrogen bond O16-H···N8 1.74 Å | 0.00 |
| 2 | C1-N2-C3-C4 -12°; N6-C7-N8-C9 2°; N8-C9-C10-O11 -175°; N13-C14-N15-O16 -142°; C14-N15-O16-H28 -67°; hydrogen bond O16-H···N8 1.77 Å | 1.34 |
| 3 | C1-N2-C3-C4 -169°; N6-C7-N8-C9 -2°; N8-C9-C10-O11 176°; N13-C14-N15-O16 140°; C14-N15-O16-H28 67°; hydrogen bond O16-H···N8 1.79 Å; hydrogen bond O18-H···N13 2.13 Å | 1.37 |
| 4 | C1-N2-C3-C4 12°; N6-C7-N8-C9 -1°; N8-C9-C10-O11 176°; N13-C14-N15-O16 141°; C14-N15-O16-H28 67°; hydrogen bond O16-H···N8 1.79 Å; hydrogen bond O18-H···N13 2.13 Å | 1.45 |
| 5 | C1-N2-C3-C4 -169°; N6-C7-N8-C9 -4°; N8-C9-C10-O11 -177°; N13-C14-N15-O16 -5°; C14-N15-O16-H28 2°; hydrogen bond O16-H···N13 1.97 Å; hydrogen bond O18-H···N8 1.86 Å | 4.75 |

CNc1ccnc(/N=C\c2ocnc2N(O)CO)c1:

| conformer | shape | relative energy (kcal/mol) |
| --- | --- | --- |
| 1 | C1-N2-C3-C4 13°; N6-C7-N8-C9 -108°; N8-C9-C10-O11 -144°; N13-C14-N15-O16 -136°; C14-N15-O16-H28 -107°; hydrogen bond O16-H···N6 1.82 Å; hydrogen bond O18-H···N13 2.26 Å | 0.00 |
| 2 | C1-N2-C3-C4 170°; N6-C7-N8-C9 -53°; N8-C9-C10-O11 -45°; N13-C14-N15-O16 -9°; C14-N15-O16-H28 45°; hydrogen bond O18-H···N6 1.94 Å | 2.64 |
| 3 | C1-N2-C3-C4 15°; N6-C7-N8-C9 -56°; N8-C9-C10-O11 154°; N13-C14-N15-O16 118°; C14-N15-O16-H28 -76°; hydrogen bond O16-H···O18 2.30 Å; hydrogen bond O18-H···N13 2.18 Å | 3.59 |
| 4 | C1-N2-C3-C4 -168°; N6-C7-N8-C9 -51°; N8-C9-C10-O11 153°; N13-C14-N15-O16 132°; C14-N15-O16-H28 117°; hydrogen bond O18-H···N13 2.12 Å | 4.08 |
| 5 | C1-N2-C3-C4 -10°; N6-C7-N8-C9 -67°; N8-C9-C10-O11 -106°; N13-C14-N15-O16 176°; C14-N15-O16-H28 -61°; hydrogen bond O16-H···N6 1.77 Å; hydrogen bond O18-H···N13 2.11 Å | 4.14 |

CC(=O)c1ccc2c(c1)NCC[C@H]2NCc1cscn1:

| conformer | shape | relative energy (kcal/mol) |
| --- | --- | --- |
| 1 | C1-C2-C4-C5 -2°; C12-C13-N14-C15 -86°; C13-N14-C15-C16 -62°; N14-C15-C16-C17 127° | 0.00 |
| 2 | C1-C2-C4-C5 178°; C12-C13-N14-C15 -87°; C13-N14-C15-C16 -63°; N14-C15-C16-C17 127° | 0.50 |
| 3 | C1-C2-C4-C5 -179°; C12-C13-N14-C15 -173°; C13-N14-C15-C16 60°; N14-C15-C16-C17 -133° | 1.09 |
| 4 | C1-C2-C4-C5 -1°; C12-C13-N14-C15 -80°; C13-N14-C15-C16 -165°; N14-C15-C16-C17 -122° | 1.16 |
| 5 | C1-C2-C4-C5 -178°; C12-C13-N14-C15 -82°; C13-N14-C15-C16 -60°; N14-C15-C16-C17 -89° | 2.12 |

C=C(C)[C@H](O)[C@H](O)CCC#N:

| conformer | shape | relative energy (kcal/mol) |
| --- | --- | --- |
| 1 | C1-C2-C4-O5 -140°; C2-C4-O5-H18 136°; C2-C4-C6-O7 -64°; C4-C6-O7-H20 46°; C4-C6-C8-C9 60° | 0.00 |
| 2 | C1-C2-C4-O5 -123°; C2-C4-O5-H18 53°; C2-C4-C6-O7 70°; C4-C6-O7-H20 51°; C4-C6-C8-C9 -175° | 0.22 |
| 3 | C1-C2-C4-O5 -123°; C2-C4-O5-H18 51°; C2-C4-C6-O7 69°; C4-C6-O7-H20 47°; C4-C6-C8-C9 -177°; hydrogen bond O7-H···O5 2.19 Å | 0.57 |
| 4 | C1-C2-C4-O5 -133°; C2-C4-O5-H18 60°; C2-C4-C6-O7 -61°; C4-C6-O7-H20 50°; C4-C6-C8-C9 179° | 0.63 |
| 5 | C1-C2-C4-O5 3°; C2-C4-O5-H18 -175°; C2-C4-C6-O7 -178°; C4-C6-O7-H20 178°; C4-C6-C8-C9 -162°; hydrogen bond O5-H···O7 2.20 Å | 1.14 |